Proton affinities, calculated (isolated molecules, 298.15 K, ±2 kJ/mol):

CC(C)(C)C1CCN(Br)C1

| ion formed | atom | proton affinity (kJ/mol) |
| --- | --- | --- |
| CC(C)(C)C1CC[NH+](Br)C1 | N | 912.8 |

O=C(CCCl)OCC1CCC1

| ion formed | atom | proton affinity (kJ/mol) |
| --- | --- | --- |
| [OH+]=C(CCCl)OCC1CCC1 | O | 852.0 |
| O=C(CCCl)[OH+]CC1CCC1 | O | 781.0 |

[N-]=[N+]=NC(=O)C1CCCC(CN)C1

| ion formed | atom | proton affinity (kJ/mol) |
| --- | --- | --- |
| [N-]=[N+]=NC(=O)C1CCCC(C[NH3+])C1 | N | 950.2 |
| [N-]=[N+]=NC(=[OH+])C1CCCC(CN)C1 | O | 849.7 |

NCNC(=O)CF

| ion formed | atom | proton affinity (kJ/mol) |
| --- | --- | --- |
| [NH3+]CNC(=O)CF | N | 905.3 |
| NCNC(=[OH+])CF | O | 895.7 |

COC1CCCC(SC)C1

| ion formed | atom | proton affinity (kJ/mol) |
| --- | --- | --- |
| COC1CCCC([SH+]C)C1 | S | 889.0 |
| C[OH+]C1CCCC(SC)C1 | O | 888.1 |

C=CC(C=O)OC=Cc1ccco1

| ion formed | atom | proton affinity (kJ/mol) |
| --- | --- | --- |
| C=CC(C=[OH+])OC=Cc1ccco1 | O | 847.2 |
| C=CC(C=O)[OH+]C=Cc1ccco1 | O | 814.9 |

C#CCC(=S)OCc1ccc([N+](=O)[O-])cc1

| ion formed | atom | proton affinity (kJ/mol) |
| --- | --- | --- |
| C#CCC(=[SH+])OCc1ccc([N+](=O)[O-])cc1 | S | 846.9 |
| C#CCC(=S)[OH+]Cc1ccc([N+](=O)[O-])cc1 | O | 727.7 |